# Computed conformers (gas phase, atoms numbered as in the SMILES, hydrogens last, from a machine-learned potential, ±0.4 kJ/mol)

## O=C(Nc1ccc2ccccc2c1)c1cnccn1

conformer  shape                                                                                energy above the lowest (kJ/mol)
1          O1-C2-N3-C4 1°; C2-N3-C4-C5 178°; O1-C2-C14-C15 0°; hydrogen bond N3-H···N19 2.14 Å  0.00
2          O1-C2-N3-C4 0°; C2-N3-C4-C5 0°; O1-C2-C14-C15 0°; hydrogen bond N3-H···N19 2.12 Å    2.67

## O=C(Nc1ccc2ccccc2c1)n1ncnn1

conformer  shape                                                                                   energy above the lowest (kJ/mol)
1          O1-C2-N3-C4 -1°; C2-N3-C4-C5 -179°; O1-C2-N14-N15 0°                                    0.00
2          O1-C2-N3-C4 0°; C2-N3-C4-C5 180°; O1-C2-N14-N15 -180°; hydrogen bond N3-H···N15 2.14 Å  1.06
3          O1-C2-N3-C4 0°; C2-N3-C4-C5 -1°; O1-C2-N14-N15 179°; hydrogen bond N3-H···N15 2.13 Å    3.68

## O=C(Nc1ccc2ccccc2n1)c1ccccc1

conformer  shape                                                   energy above the lowest (kJ/mol)
1          O1-C2-N3-C4 1°; C2-N3-C4-C5 9°; O1-C2-C14-C15 25°       0.00
2          O1-C2-N3-C4 159°; C2-N3-C4-C5 -22°; O1-C2-C14-C15 137°  20.82
3          O1-C2-N3-C4 146°; C2-N3-C4-C5 171°; O1-C2-C14-C15 143°  25.61

## O=C(Nc1ccc2ccccc2n1)c1scnc1F

conformer  shape                                                   energy above the lowest (kJ/mol)
1          O1-C2-N3-C4 0°; C2-N3-C4-C5 0°; O1-C2-C14-S15 0°        0.00
2          O1-C2-N3-C4 0°; C2-N3-C4-C5 0°; O1-C2-C14-S15 180°      18.66
3          O1-C2-N3-C4 149°; C2-N3-C4-C5 169°; O1-C2-C14-S15 -25°  28.99
4          O1-C2-N3-C4 0°; C2-N3-C4-C5 179°; O1-C2-C14-S15 0°      29.07
5          O1-C2-N3-C4 163°; C2-N3-C4-C5 -29°; O1-C2-C14-S15 -29°  31.04

## O=C(Nc1ccc2cccnc2c1)[C@@]12CSCCO[C@@H]1CCCN2

conformer  shape                                                                                                                                                 energy above the lowest (kJ/mol)
1          O1-C2-N3-C4 -3°; C2-N3-C4-C5 11°; O1-C2-C14-C15 -74°; hydrogen bond N3-H···N24 2.02 Å                                                                 0.00
2          O1-C2-N3-C4 -1°; C2-N3-C4-C5 6°; O1-C2-C14-C15 -97°; C2 on C14 axial; C15 on C14 equatorial; O19 on C20 axial; hydrogen bond N3-H···N24 2.11 Å        1.38
3          O1-C2-N3-C4 -1°; C2-N3-C4-C5 -172°; O1-C2-C14-C15 -97°; C2 on C14 axial; C15 on C14 equatorial; O19 on C20 axial; hydrogen bond N3-H···N24 2.12 Å     3.65
4          O1-C2-N3-C4 2°; C2-N3-C4-C5 -19°; O1-C2-C14-C15 136°; C2 on C14 equatorial; C15 on C14 axial; O19 on C20 equatorial; hydrogen bond N24-H···O1 2.04 Å  9.06
5          O1-C2-N3-C4 3°; C2-N3-C4-C5 173°; O1-C2-C14-C15 137°; C2 on C14 equatorial; C15 on C14 axial; O19 on C20 equatorial; hydrogen bond N24-H···O1 2.04 Å  10.23

## O=C(Nc1ccc2cccnc2c1)[C@@]12CSCCO[C@H]1CCCN2

conformer  shape                                                                                                                                                  energy above the lowest (kJ/mol)
1          O1-C2-N3-C4 3°; C2-N3-C4-C5 -7°; O1-C2-C14-C15 89°; C2 on C14 axial; C15 on C14 equatorial; O19 on C20 equatorial; hydrogen bond N3-H···O19 1.88 Å     0.00
2          O1-C2-N3-C4 -3°; C2-N3-C4-C5 7°; O1-C2-C14-C15 82°; C2 on C14 axial; C15 on C14 equatorial; O19 on C20 equatorial; hydrogen bond N3-H···O19 1.83 Å     0.19
3          O1-C2-N3-C4 -1°; C2-N3-C4-C5 -179°; O1-C2-C14-C15 81°; C2 on C14 axial; C15 on C14 equatorial; O19 on C20 equatorial; hydrogen bond N3-H···O19 1.84 Å  1.81
4          O1-C2-N3-C4 1°; C2-N3-C4-C5 178°; O1-C2-C14-C15 98°; hydrogen bond N3-H···O19 1.94 Å; hydrogen bond N24-H···O1 2.20 Å                                  19.23